Calculated positions (Å) and forces (eV/Å, ±0.009), one bond to hydrogen stretched or pressed. Atoms in the order of the SMILES, hydrogens last

molecule,bond,relaxed length (Å),length (Å),"force on H, away from its neighbour (eV/Å)",energy above the relaxed shape (eV)
C=C[C@@H](C=O)N/C=C/COC,C11–H23,1.092,1.420,-4.297,0.959
Cc1ccc([C@@H](CN)CF)cc1,C9–H23,1.091,1.004,3.664,0.146

C=C[C@@H](C=O)N/C=C/COC

atom,x (Å),y (Å),z (Å),Fx (eV/Å),Fy (eV/Å),Fz (eV/Å)
C1,-1.121,0.507,2.634,-0.012,0.037,-0.007
C2,-1.628,0.497,1.403,-0.003,-0.024,-0.011
C3,-1.725,-0.740,0.548,-0.004,0.018,0.025
C4,-3.153,-1.253,0.588,0.015,0.008,0.029
O5,-3.801,-1.494,-0.399,-0.018,-0.005,-0.030
N6,-1.350,-0.511,-0.815,0.008,-0.017,-0.017
C7,-0.020,-0.533,-1.185,0.009,-0.030,-0.004
C8,1.045,-0.519,-0.370,-0.002,-0.037,0.019
C9,2.439,-0.502,-0.902,-0.065,-0.133,-0.040
O10,3.160,0.677,-0.570,-0.407,0.572,-0.182
C11,2.635,1.823,-1.201,-2.957,0.338,1.280
H12,-1.101,1.411,3.224,0.004,-0.011,0.003
H13,-0.701,-0.387,3.077,0.007,-0.019,0.005
H14,-2.027,1.399,0.956,0.001,0.008,0.001
H15,-1.113,-1.529,1.014,0.002,-0.001,0.002
H16,-3.566,-1.390,1.600,0.008,-0.002,-0.003
H17,-2.009,-0.891,-1.477,0.004,0.009,0.003
H18,0.130,-0.538,-2.258,-0.004,0.010,0.007
H19,0.926,-0.478,0.705,0.004,0.009,-0.001
H20,3.030,-1.312,-0.476,0.008,0.005,-0.001
H21,2.421,-0.629,-1.992,0.001,0.012,0.008
H22,3.287,2.653,-0.943,-0.261,0.054,0.162
H23,1.313,2.106,-0.768,3.998,-0.791,-1.363
H24,2.626,1.700,-2.289,-0.336,-0.007,0.113

Cc1ccc([C@@H](CN)CF)cc1

atom,x (Å),y (Å),z (Å),Fx (eV/Å),Fy (eV/Å),Fz (eV/Å)
C1,1.923,-3.073,1.678,0.017,0.012,-0.038
C2,1.266,-1.838,1.129,0.042,-0.002,0.010
C3,2.026,-0.766,0.665,0.003,-0.014,0.002
C4,1.418,0.364,0.130,-0.037,-0.006,-0.002
C5,0.030,0.461,0.043,0.027,-0.010,-0.015
C6,-0.624,1.692,-0.537,0.065,0.054,-0.003
C7,-1.460,1.368,-1.771,-0.017,-0.014,0.018
N8,-0.599,0.841,-2.824,0.004,-0.007,-0.004
C9,-1.463,2.369,0.531,2.694,1.939,-0.942
F10,-1.996,3.555,0.039,-0.012,0.097,-0.042
C11,-0.731,-0.614,0.506,-0.004,0.035,-0.001
C12,-0.122,-1.742,1.043,-0.019,-0.022,0.002
H13,2.124,-3.791,0.881,-0.001,0.009,0.018
H14,1.285,-3.563,2.411,-0.012,-0.014,0.019
H15,2.872,-2.835,2.155,-0.014,0.001,-0.007
H16,3.106,-0.815,0.721,-0.004,-0.002,0.004
H17,2.027,1.182,-0.231,0.011,0.014,0.000
H18,0.160,2.387,-0.842,0.012,-0.008,-0.013
H19,-1.922,2.285,-2.132,0.003,0.012,-0.001
H20,-2.271,0.687,-1.481,0.000,0.003,-0.007
H21,-1.131,0.677,-3.667,-0.001,0.000,-0.002
H22,-0.210,-0.050,-2.542,0.000,0.001,0.002
H23,-2.234,1.792,0.814,-2.820,-2.106,1.020
H24,-0.859,2.613,1.403,0.071,0.031,-0.023
H25,-1.812,-0.576,0.449,-0.007,-0.003,0.001
H26,-0.734,-2.560,1.400,-0.001,0.001,0.003